Isomers (calculated, gas phase, 298.15 K):

**C6H11NO2 (±0.19 kcal/mol)**

isomer,enthalpy above the lowest of these (kcal/mol)
CCC/N=C\C(=O)OC,2.5
CCC/N=C/C(=O)OC,0.0

**C8H9NO4 (±0.2 kcal/mol)**

isomer,enthalpy above the lowest of these (kcal/mol)
CC(=O)CO[C@@H]1C[C@]1(C#N)C(=O)O,1.7
CC(=O)CO[C@@H]1C[C@@]1(C#N)C(=O)O,0.0

**C9H6FNO4 (±0.7 kcal/mol)**

isomer,enthalpy above the lowest of these (kcal/mol)
O=C(F)CC(=O)c1ccc([N+](=O)[O-])cc1,0.0
O=C(CC(=O)[N+](=O)[O-])c1ccc(F)cc1,13.9
O=C(CF)C(=O)c1ccc([N+](=O)[O-])cc1,22.0

**C11H11BrO (±0.2 kcal/mol)**

isomer,enthalpy above the lowest of these (kcal/mol)
C=C[C@@H](Br)O/C=C/c1ccccc1,0.4
C=C[C@@H](Br)O/C=C\c1ccccc1,0.0

**C4H8N2O2 (±0.18 kcal/mol)**

isomer,enthalpy above the lowest of these (kcal/mol)
C/C(=C/[N+](=O)[O-])CN,0.0
C/C(=C\[N+](=O)[O-])CN,0.0

**C13H15ClOS (±0.7 kcal/mol)**

isomer,enthalpy above the lowest of these (kcal/mol)
S=C(Cc1ccc(Cl)cc1)OCC1CCC1,13.0
C=C[C@@H](OC/C=C\SC)c1ccc(Cl)cc1,27.3
C=C[C@@H](CCO)S/C=C/c1ccc(Cl)cc1,16.6
S=C(CC1CCC1)OCc1ccc(Cl)cc1,14.0
O=C(CC1CCC1)SCc1ccc(Cl)cc1,0.0
C=C[C@@H](S/C=C\CCl)c1ccc(OC)cc1,26.7
C=C[C@@H](OC/C=C/c1ccc(Cl)cc1)SC,25.9
C=C[C@@H](CCl)S/C=C/c1ccc(OC)cc1,24.1

**C11H12N2O2 (±0.7 kcal/mol)**

isomer,enthalpy above the lowest of these (kcal/mol)
CN(C)c1cccc(C(=O)OCC#N)c1,34.8
NC(=O)C/C=C\c1cccc(C(N)=O)c1,0.0
CC(=O)Nc1cccc(/C=C/C(N)=O)c1,3.7
C=CCC(=O)Nc1cccc(C(N)=O)c1,8.7
CN(C)COC(=O)c1cccc(C#N)c1,27.7
CC(=O)N/C=C\c1cccc(C(N)=O)c1,2.4

**C9H9F3S (±0.6 kcal/mol)**

isomer,enthalpy above the lowest of these (kcal/mol)
FC(F)(F)CCc1cccc(S)c1,0.0
FC(F)(F)c1ccc(C2CCC2)s1,27.8